Computed vibrations (isolated molecules, harmonic)

COC(=O)Oc1c[nH]nc1CC[C@H](O)[C@H]1CC[C@@H](O)CO[C@H]1SC, C15H24N2O6S:

Frequencies (harmonic, cm-1): 25, 33, 40, 48, 63, 80, 92, 111, 114, 124, 128, 139, 146, 169, 174, 186, 206, 214, 241, 258, 278, 285, 297, 322, 338, 368, 382, 394, 397, 403, 451, 463, 492, 501, 505, 532, 540, 574, 640, 642, 664, 682, 705, 738, 743, 770, 784, 787, 806, 814, 843, 872, 907, 917, 940, 950, 965, 970, 973, 982, 988, 1011, 1029, 1047, 1072, 1086, 1095, 1109, 1114, 1132, 1143, 1170, 1175, 1191, 1203, 1221, 1228, 1233, 1236, 1264, 1271, 1301, 1310, 1329, 1337, 1341, 1347, 1354, 1361, 1370, 1378, 1383, 1391, 1400, 1402, 1412, 1415, 1424, 1445, 1457, 1474, 1479, 1487, 1487, 1492, 1493, 1494, 1501, 1505, 1506, 1510, 1546, 1616, 1795, 3025, 3026, 3029, 3036, 3044, 3047, 3048, 3049, 3058, 3070, 3082, 3088, 3096, 3099, 3106, 3118, 3138, 3152, 3157, 3190, 3281, 3688, 3715, 3760
Zero-point energy: 251.4 kcal/mol
Entropy at 298.15 K (vibrations below 60 cm^-1 counted as 60): 687.9 J/(mol K)
Rotational constants (GHz): 0.353, 0.153, 0.141

COC(=O)Oc1c[nH]nc1CC[C@H](O)[C@H]1CC[C@@H](O)CO[C@@H]1SC, C15H24N2O6S:

Frequencies (harmonic, cm-1): 24, 30, 53, 66, 77, 78, 88, 90, 115, 121, 130, 135, 153, 159, 169, 195, 208, 219, 227, 254, 271, 283, 289, 310, 327, 342, 360, 385, 401, 404, 442, 453, 463, 480, 500, 513, 516, 560, 613, 644, 672, 712, 728, 736, 743, 772, 785, 797, 799, 812, 820, 869, 900, 921, 941, 960, 970, 977, 979, 981, 1000, 1009, 1036, 1057, 1071, 1076, 1088, 1103, 1119, 1123, 1146, 1161, 1174, 1182, 1192, 1200, 1222, 1228, 1233, 1236, 1264, 1268, 1290, 1313, 1322, 1332, 1340, 1351, 1355, 1364, 1381, 1385, 1389, 1400, 1405, 1410, 1411, 1430, 1430, 1434, 1470, 1479, 1480, 1481, 1488, 1497, 1498, 1499, 1505, 1515, 1517, 1546, 1610, 1810, 2990, 3020, 3033, 3039, 3041, 3045, 3059, 3063, 3063, 3073, 3083, 3093, 3096, 3097, 3120, 3134, 3147, 3153, 3165, 3186, 3285, 3688, 3763, 3816
Zero-point energy: 251.0 kcal/mol
Entropy at 298.15 K (vibrations below 60 cm^-1 counted as 60): 690.3 J/(mol K)
Rotational constants (GHz): 0.269, 0.215, 0.180

COC(=O)Oc1c[nH]nc1CC[C@H](O)[C@@H]1CC[C@H](O)CO[C@H]1SC, C15H24N2O6S:

Frequencies (harmonic, cm-1): 26, 28, 34, 44, 65, 72, 83, 98, 103, 121, 125, 148, 150, 172, 178, 190, 205, 219, 223, 266, 271, 296, 309, 321, 343, 367, 385, 404, 408, 425, 435, 440, 462, 472, 482, 492, 515, 573, 636, 646, 669, 714, 726, 735, 740, 763, 777, 797, 800, 818, 854, 875, 898, 909, 924, 948, 964, 977, 981, 986, 999, 1010, 1030, 1053, 1072, 1084, 1093, 1108, 1120, 1123, 1133, 1164, 1180, 1191, 1200, 1210, 1223, 1233, 1240, 1260, 1266, 1272, 1292, 1319, 1325, 1338, 1340, 1349, 1355, 1366, 1378, 1384, 1391, 1397, 1402, 1407, 1417, 1426, 1435, 1442, 1476, 1480, 1483, 1486, 1491, 1492, 1494, 1499, 1500, 1506, 1510, 1551, 1620, 1818, 3009, 3021, 3034, 3039, 3045, 3047, 3049, 3053, 3061, 3068, 3077, 3082, 3084, 3086, 3102, 3109, 3142, 3153, 3153, 3184, 3293, 3688, 3691, 3796
Zero-point energy: 251.0 kcal/mol
Entropy at 298.15 K (vibrations below 60 cm^-1 counted as 60): 691.4 J/(mol K)
Rotational constants (GHz): 0.376, 0.145, 0.142

COC(=O)Oc1cc(C)c(C(F)(F)F)c([N+](=O)[O-])c1S(N)(=O)=O, C10H9F3N2O7S:

Frequencies (harmonic, cm-1): 34, 43, 57, 62, 87, 126, 128, 135, 152, 169, 175, 177, 197, 201, 211, 232, 243, 244, 254, 289, 296, 312, 323, 345, 397, 401, 430, 450, 485, 493, 526, 543, 565, 568, 605, 624, 655, 671, 690, 732, 751, 757, 778, 794, 796, 838, 903, 905, 957, 968, 1031, 1054, 1066, 1100, 1133, 1137, 1187, 1190, 1212, 1218, 1225, 1235, 1282, 1313, 1321, 1341, 1396, 1426, 1428, 1448, 1484, 1487, 1501, 1506, 1508, 1512, 1596, 1600, 1622, 1657, 1803, 3063, 3074, 3139, 3152, 3162, 3195, 3204, 3486, 3599
Zero-point energy: 132.8 kcal/mol
Entropy at 298.15 K (vibrations below 60 cm^-1 counted as 60): 629.6 J/(mol K)
Rotational constants (GHz): 0.440, 0.183, 0.144

COC(=O)Oc1cc(NC(=O)Nc2ncco2)ccc1C(F)F, C13H11F2N3O5:

Frequencies (harmonic, cm-1): 17, 31, 41, 64, 65, 79, 84, 95, 113, 131, 132, 156, 166, 207, 245, 252, 276, 297, 311, 315, 363, 382, 417, 445, 466, 496, 536, 540, 607, 608, 624, 650, 690, 704, 726, 729, 748, 754, 770, 796, 818, 823, 845, 868, 881, 918, 931, 961, 976, 985, 1009, 1052, 1085, 1088, 1105, 1114, 1140, 1166, 1185, 1191, 1212, 1236, 1240, 1253, 1282, 1292, 1310, 1331, 1355, 1358, 1396, 1404, 1464, 1486, 1500, 1510, 1537, 1552, 1593, 1604, 1658, 1672, 1678, 1788, 1809, 3070, 3130, 3155, 3186, 3187, 3220, 3257, 3283, 3320, 3430, 3646
Zero-point energy: 153.9 kcal/mol
Entropy at 298.15 K (vibrations below 60 cm^-1 counted as 60): 627.0 J/(mol K)
Rotational constants (GHz): 0.582, 0.105, 0.091

COC(=O)Oc1cc([Si](C)(C)C[C@H](C)CN)nc(Br)n1, C12H20BrN3O3Si:

Frequencies (harmonic, cm-1): 10, 25, 35, 51, 58, 71, 75, 96, 117, 130, 135, 143, 155, 160, 166, 174, 185, 191, 212, 236, 242, 245, 263, 285, 297, 311, 344, 377, 382, 396, 416, 492, 494, 574, 616, 644, 675, 696, 711, 725, 746, 770, 791, 794, 805, 809, 841, 864, 870, 877, 879, 938, 943, 976, 978, 997, 1042, 1053, 1103, 1121, 1148, 1159, 1184, 1190, 1204, 1226, 1231, 1263, 1269, 1289, 1294, 1302, 1319, 1354, 1364, 1384, 1410, 1415, 1424, 1444, 1457, 1460, 1468, 1472, 1485, 1500, 1504, 1505, 1509, 1513, 1569, 1604, 1670, 1807, 2974, 2983, 3015, 3025, 3026, 3033, 3054, 3067, 3073, 3098, 3107, 3107, 3111, 3115, 3129, 3159, 3192, 3217, 3497, 3588
Zero-point energy: 199.8 kcal/mol
Entropy at 298.15 K (vibrations below 60 cm^-1 counted as 60): 690.8 J/(mol K)
Rotational constants (GHz): 0.227, 0.199, 0.130